Pyramid cut from silicon, H40Si33, heated, 1.5 ps at each temperature, computed

| temperature (K) | bonds left from before heating | pieces | outcome |
| --- | --- | --- | --- |
| 300 | 100% | 1 | holds its shape |
| 700 | 100% | 1 | holds its shape |
| 1100 | 100% | 1 | holds its shape |
| 1600 | 100% | 1 | holds its shape |
| 2200 | 100% | 1 | holds its shape |